Reaction energies (computed, isolated molecules, 298.15 K, from a machine-learned potential, ±3 kJ/mol)

reaction: heat of reaction (kJ/mol)
C=CCC(=O)OCC(F)(F)F + methane, C ⇌ propene, C=CC + CC(=O)OCC(F)(F)F: 4.9
C=CCC(=O)OCC(F)(F)F + water, O ⇌ C=CCC(=O)O + OCC(F)(F)F: 7.5
C=CCC(=O)OCC1CC1 + hydrogen, [H][H] ⇌ CCCC(=O)OCC1CC1: -130.6
C=CCC(=O)OCC1CC1 + hydrogen bromide, Br ⇌ CC(Br)CC(=O)OCC1CC1: -83.6